**Electron affinities of radicals (computed, gas phase, 298.15 K, ±0.5 kcal/mol)**

radical: anion, electron affinity (kcal/mol)
CCOC1=NN=C[N]1: CCOc1nnc[n-]1, 68.2